# Bonds broken and formed (calculated, gas phase, 298.15 K, bond dissociation enthalpies in kJ/mol, from a machine-learned potential, ±3 kJ/mol)

CNC1([N+](=O)[O-])CCC(CNC2CCCCCC2)CO1 + [H][H] -> NC1CCCCCC1 + CNC1([N+](=O)[O-])CCC(C)CO1; broken N-C in CNC1([N+](=O)[O-])CCC(CNC2CCCCCC2)CO1 341.8, H-H in [H][H] 435.4; formed N-H in NC1CCCCCC1 419.1, C-H in CNC1([N+](=O)[O-])CCC(C)CO1 425.0; ΔH 777.2 - 844.1 = -66.9 kJ/mol